Calculated conformers (gas phase, atoms numbered as in the SMILES, hydrogens last, machine-learned potential, ±0.004 eV)

O=C(CCl)Nc1cccc(CO)c1

{"conformer": "1", "shape": "O1-C2-C3-Cl4 -180°; O1-C2-N5-C6 0°; C2-N5-C6-C7 1°; C9-C10-C11-O12 141°; C10-C11-O12-H22 -60°", "relative_energy_ev": 0.000}
{"conformer": "2", "shape": "O1-C2-C3-Cl4 -179°; O1-C2-N5-C6 1°; C2-N5-C6-C7 174°; C9-C10-C11-O12 -46°; C10-C11-O12-H22 -59°", "relative_energy_ev": 0.004}
{"conformer": "3", "shape": "O1-C2-C3-Cl4 179°; O1-C2-N5-C6 0°; C2-N5-C6-C7 179°; C9-C10-C11-O12 3°; C10-C11-O12-H22 -179°", "relative_energy_ev": 0.032}
{"conformer": "4", "shape": "O1-C2-C3-Cl4 -179°; O1-C2-N5-C6 0°; C2-N5-C6-C7 -2°; C9-C10-C11-O12 29°; C10-C11-O12-H22 -174°", "relative_energy_ev": 0.059}

O=C(CCl)Nc1cccc(Cl)c1

{"conformer": "1", "shape": "O1-C2-C3-Cl4 -179°; O1-C2-N5-C6 -1°; C2-N5-C6-C7 4°", "relative_energy_ev": 0.000}
{"conformer": "2", "shape": "O1-C2-C3-Cl4 84°; O1-C2-N5-C6 175°; C2-N5-C6-C7 51°", "relative_energy_ev": 0.254}
{"conformer": "3", "shape": "O1-C2-C3-Cl4 84°; O1-C2-N5-C6 176°; C2-N5-C6-C7 -134°", "relative_energy_ev": 0.256}